Calculated positions (pm) and forces (nN, ±0.014), a distorted molecule. Atoms in the order of the SMILES, hydrogens last

# FC(F)(F)c1cccc(CC2CCC2)c1

Energy above the relaxed shape: 47 zJ

atom x y z Fx Fy Fz
F1 -15.8 67.4 -406.9 0.662 -1.205 -0.516
C2 -107.3 130.8 -337.9 -2.384 1.525 -0.586
F3 -224.8 61.9 -345.2 1.308 -0.181 0.204
F4 -133.6 245.5 -405.9 0.418 -0.365 0.534
C5 -67.2 157.7 -196.6 0.238 0.331 -1.172
C6 -112.6 274.2 -139.1 0.807 -0.444 4.049
C7 -77.2 294.6 -1.2 -2.089 3.014 -2.214
C8 3.5 208.3 65.5 0.950 -1.284 0.032
C9 52.6 94.8 0.7 1.024 -1.755 -0.178
C10 137.7 -7.4 71.5 -0.619 0.571 1.510
C11 53.0 -105.3 154.0 -0.335 0.737 -0.826
C12 -32.9 -210.9 77.9 0.736 0.895 -0.986
C13 0.3 -309.5 189.5 0.964 -0.884 -0.349
C14 125.0 -219.8 224.2 -2.350 -1.290 0.819
C15 18.8 69.3 -130.4 -1.186 0.305 -0.803
H16 -175.7 345.3 -188.0 -0.223 0.147 -0.527
H17 -113.4 386.8 49.0 0.437 -1.237 -0.642
H18 34.0 226.6 166.7 -0.042 0.171 0.572
H19 199.6 -64.0 3.3 0.017 -0.231 -0.645
H20 206.9 44.4 137.7 0.113 0.063 0.319
H21 -12.5 -52.4 225.7 0.581 -0.131 -0.471
H22 -136.2 -186.0 57.1 -0.263 -0.053 0.008
H23 17.0 -237.2 -17.9 -0.408 0.067 0.899
H24 17.1 -413.9 160.0 0.131 0.480 0.174
H25 -75.3 -309.4 267.1 -0.012 0.270 0.362
H26 146.2 -210.6 328.9 0.343 0.362 0.824
H27 212.4 -254.1 173.9 1.079 -0.258 -0.948
H28 52.4 -19.2 -184.5 0.104 0.380 0.557